Tautomers, computed (gas phase, 298.15 K, machine-learned potential, ±1.7 kJ/mol)

| tautomer A | tautomer B | ΔH (A to B) (kJ/mol) | ΔG (A to B) (kJ/mol) |
| --- | --- | --- | --- |
| C=CC(O)=CBr | C=CC(=O)CBr | -21 | -24 |
| C=CC(O)=CC(=O)O | C=CC(=O)CC(=O)O | 19 | 15 |
| C=CC(=O)C=C(O)O | C=CC(=O)CC(=O)O | -19 | -22 |
| C=CC(=O)CC(=N)O | C=CC(=O)CC(N)=O | -55 | -56 |
| C=CC(O)=CC(=N)O | C=CC(=O)CC(N)=O | -46 | -52 |
| C=CC(O)=CC(N)=O | C=CC(=O)CC(N)=O | 12 | 11 |
| C=CC(=O)C=C(N)O | C=CC(=O)CC(N)=O | -10 | -13 |
| C=CC(O)=CC1CCC1 | C=CC(=O)CC1CCC1 | -36 | -36 |
| C=CC(O)=CCC(=O)O | C=CC(=O)CCC(=O)O | -38 | -40 |
| CC=C(O)C=CC(=O)O | C=CC(=O)CCC(=O)O | -18 | -19 |
| C=CC(=O)CC=C(O)O | C=CC(=O)CCC(=O)O | -93 | -96 |
| CCC(=O)C=CC(=O)O | C=CC(=O)CCC(=O)O | 0 | 2 |
| C=CC(O)=CCC(=C)O | C=CC(=O)CCC(C)=O | -84 | -88 |
| C=C(O)C=CC(O)=CC | C=CC(=O)CCC(C)=O | -69 | -68 |
| C=CC(=O)CCC(=C)O | C=CC(=O)CCC(C)=O | -49 | -53 |
| C=CC(=O)CC=C(C)O | C=CC(=O)CCC(C)=O | -39 | -43 |
| C=CC(O)=CCCl | C=CC(=O)CCCl | -33 | -35 |
| C=CC(O)=CCc1ccccc1 | C=CC(=O)CCc1ccccc1 | -36 | -39 |
| C=CC(O)=CCl | C=CC(=O)CCl | -16 | -20 |
| C=CC(O)=COC(=C)O | C=CC(=O)COC(C)=O | -133 | -135 |
| C=CC(=O)COC(=C)O | C=CC(=O)COC(C)=O | -110 | -111 |
| C=CC(O)=COC(C)=O | C=CC(=O)COC(C)=O | -25 | -25 |
| C=CC(O)=COC(F)(F)F | C=CC(=O)COC(F)(F)F | -23 | -25 |
| C=CC(O)=CP(C)C | C=CC(=O)CP(C)C | -20 | -20 |